Bonds broken and formed (computed, gas phase, 298.15 K, bond dissociation enthalpies in kJ/mol, ±2 kJ/mol)

Fc1cccc(CCC2CC2)c1 + F -> FCCC1CC1 + Fc1ccccc1: ΔH 56 kJ/mol
  broken: C-C in Fc1cccc(CCC2CC2)c1 433, F-H in F 570
  formed: C-F in FCCC1CC1 474, C-H in Fc1ccccc1 473

CC(C)(C)C1CCN(Cc2ccccc2)C1 + CCl -> CC1CCN(Cc2ccccc2)C1 + CC(C)(C)Cl: ΔH -21 kJ/mol
  broken: C-C in CC(C)(C)C1CCN(Cc2ccccc2)C1 351, C-Cl in CCl 350
  formed: C-C in CC1CCN(Cc2ccccc2)C1 365, C-Cl in CC(C)(C)Cl 357

CC=CC(=O)CS(C)(=O)=O + CCl -> CC(=O)CS(C)(=O)=O + CC=CCl: ΔH 1 kJ/mol
  broken: C-C in CC=CC(=O)CS(C)(=O)=O 421, C-Cl in CCl 350
  formed: C-C in CC(=O)CS(C)(=O)=O 369, C-Cl in CC=CCl 401

CC(=O)Nc1ccc(C)o1 + ClCl -> Cl + CC(=O)Nc1ccc(CCl)o1: ΔH -110 kJ/mol
  broken: H-C in CC(=O)Nc1ccc(C)o1 356, Cl-Cl in ClCl 242
  formed: H-Cl in Cl 431, C-Cl in CC(=O)Nc1ccc(CCl)o1 277

NCC(O)C(O)CC(F)F + C -> CC(F)F + CC(O)C(O)CN: ΔH 11 kJ/mol
  broken: C-C in NCC(O)C(O)CC(F)F 409, C-H in C 438
  formed: C-C in CC(F)F 406, C-H in CC(O)C(O)CN 430

C=CC1CC(N(C)C)CO1 + O -> C=C(O)C1CC(N(C)C)CO1 + [H][H]: ΔH 40 kJ/mol
  broken: C-H in C=CC1CC(N(C)C)CO1 455, O-H in O 496
  formed: C-O in C=C(O)C1CC(N(C)C)CO1 476, H-H in [H][H] 435